**Vibrations, computed (isolated molecules, harmonic)**

**COCC/C=C/C(F)(F)F, C6H9F3O**

Frequencies (harmonic, cm-1): 25, 55, 90, 104, 129, 186, 229, 263, 316, 357, 409, 435, 526, 560, 601, 686, 818, 847, 889, 924, 1004, 1039, 1097, 1112, 1166, 1171, 1180, 1190, 1222, 1254, 1280, 1311, 1323, 1356, 1390, 1420, 1477, 1482, 1501, 1513, 1531, 1738, 2980, 2998, 3018, 3048, 3055, 3099, 3145, 3188, 3196
Zero-point energy: 388 kJ/mol
Entropy at 298.15 K (vibrations below 60 cm^-1 counted as 60): 434.3 J/(mol K)
Rotational constants (GHz): 2.911, 0.492, 0.466

**COCC/C=C\C(F)(F)F, C6H9F3O**

Frequencies (harmonic, cm-1): 17, 46, 83, 96, 148, 197, 235, 282, 319, 361, 456, 493, 523, 558, 630, 711, 750, 833, 848, 913, 1002, 1042, 1072, 1100, 1167, 1171, 1178, 1189, 1231, 1251, 1259, 1296, 1309, 1362, 1417, 1449, 1482, 1491, 1500, 1513, 1532, 1717, 2984, 2998, 3022, 3054, 3060, 3129, 3143, 3184, 3215
Zero-point energy: 389 kJ/mol
Entropy at 298.15 K (vibrations below 60 cm^-1 counted as 60): 430.7 J/(mol K)
Rotational constants (GHz): 3.296, 0.539, 0.537

**COCC/C=C/[C@H]1CO1, C7H12O2**

Frequencies (harmonic, cm-1): 47, 64, 77, 111, 138, 194, 218, 238, 327, 389, 446, 478, 655, 788, 814, 832, 893, 957, 992, 998, 1030, 1076, 1084, 1098, 1144, 1164, 1174, 1177, 1186, 1229, 1235, 1279, 1294, 1310, 1330, 1349, 1426, 1431, 1482, 1495, 1500, 1514, 1524, 1532, 1725, 2972, 2993, 3007, 3044, 3048, 3098, 3110, 3128, 3140, 3151, 3158, 3209
Zero-point energy: 476 kJ/mol
Entropy at 298.15 K (vibrations below 60 cm^-1 counted as 60): 423.4 J/(mol K)
Rotational constants (GHz): 5.106, 0.526, 0.505

**COCC/C=C\[C@H]1CO1, C7H12O2**

Frequencies (harmonic, cm-1): 22, 60, 82, 98, 174, 202, 235, 285, 328, 362, 477, 548, 611, 768, 831, 840, 848, 904, 959, 1007, 1038, 1055, 1093, 1099, 1154, 1158, 1173, 1182, 1188, 1222, 1255, 1271, 1282, 1306, 1348, 1380, 1420, 1469, 1478, 1483, 1500, 1513, 1527, 1530, 1717, 2977, 2995, 3013, 3045, 3051, 3103, 3107, 3141, 3157, 3163, 3183, 3202
Zero-point energy: 476 kJ/mol
Entropy at 298.15 K (vibrations below 60 cm^-1 counted as 60): 419.4 J/(mol K)
Rotational constants (GHz): 5.911, 0.535, 0.533

**COCC/C=C/F, C5H9FO**

Frequencies (harmonic, cm-1): 61, 97, 114, 189, 234, 264, 322, 359, 528, 554, 823, 835, 925, 948, 1029, 1091, 1131, 1145, 1176, 1188, 1214, 1254, 1266, 1303, 1350, 1385, 1420, 1478, 1482, 1500, 1512, 1529, 1729, 2978, 2996, 3015, 3045, 3052, 3092, 3142, 3200, 3208
Zero-point energy: 354 kJ/mol
Entropy at 298.15 K (vibrations below 60 cm^-1 counted as 60): 375.7 J/(mol K)
Rotational constants (GHz): 6.768, 1.007, 0.924

**COCC/C=C\c1ccc(OC)cc1, C12H16O2**

Frequencies (harmonic, cm-1): 42, 49, 62, 89, 93, 120, 143, 211, 232, 242, 270, 292, 333, 347, 396, 428, 439, 516, 524, 562, 635, 645, 721, 758, 773, 832, 835, 849, 858, 920, 968, 992, 998, 1030, 1032, 1063, 1083, 1112, 1130, 1172, 1183, 1186, 1202, 1205, 1213, 1218, 1247, 1279, 1288, 1295, 1339, 1348, 1360, 1420, 1436, 1454, 1479, 1481, 1485, 1500, 1506, 1512, 1518, 1528, 1554, 1620, 1661, 1700, 2971, 2994, 3008, 3020, 3032, 3049, 3087, 3108, 3131, 3138, 3153, 3155, 3174, 3197, 3204, 3216
Zero-point energy: 674 kJ/mol
Entropy at 298.15 K (vibrations below 60 cm^-1 counted as 60): 501.2 J/(mol K)
Rotational constants (GHz): 1.159, 0.339, 0.278